## Enthalpies of homolysis (calculated, isolated molecules, 298.15 K, machine-learned potential, ±0.5 kcal/mol)

### C[Si](C)(C)CC(N)O

bond: radicals formed, enthalpy of homolysis (kcal/mol)
C-Si: [CH3] (methyl radical) + C[Si](C)CC(N)O, 93.3
C-Si: C[Si](C)C + [CH2]C(N)O, 91.7
C-C: [CH2][Si](C)(C)C + N[CH]O, 84.8
C-N: C[Si](C)(C)C[CH]O + [NH2] (amino radical), 88.0
C-O: C[Si](C)(C)C[CH]N + [OH] (hydroxyl radical), 93.8
C-H: [CH2][Si](C)(C)CC(N)O + [H] (hydrogen atom), 101.3
C-H: C[Si](C)(C)[CH]C(N)O + [H] (hydrogen atom), 98.7
C-H: C[Si](C)(C)C[C](N)O + [H] (hydrogen atom), 93.6
N-H: C[Si](C)(C)CC([NH])O + [H] (hydrogen atom), 101.1
O-H: C[Si](C)(C)CC(N)[O] + [H] (hydrogen atom), 104.8

### NCc1ccncc1Cl

C-N: [NH2] (amino radical) + [CH2]c1ccncc1Cl, 74.3
C-C: [CH2]N + Clc1[c]ccnc1, 97.8
C-Cl: NCc1[c]cncc1 + [Cl] (chlorine atom), 97.0
N-H: [NH]Cc1ccncc1Cl + [H] (hydrogen atom), 99.7
C-H: N[CH]c1ccncc1Cl + [H] (hydrogen atom), 79.0
C-H: NCc1[c]cncc1Cl + [H] (hydrogen atom), 112.9
C-H: NCc1c[c]ncc1Cl + [H] (hydrogen atom), 108.1
C-H: NCc1ccn[c]c1Cl + [H] (hydrogen atom), 108.5